Geometry and vibrations, calculated (isolated molecules, Å, at the energy minimum):

**CO/C(CN(C)C)=N/Cc1ccc(N)cc1, C12H19N3O**

35
CO/C(CN(C)C)=N/Cc1ccc(N)cc1
C 2.0439 -2.7176 2.1097
O 2.5347 -1.9381 1.0229
C 1.9636 -0.7199 0.8812
C 2.5764 0.0081 -0.2936
N 1.5837 0.3864 -1.2846
C 0.8849 -0.7756 -1.8058
C 2.2207 1.1221 -2.3594
N 1.0524 -0.3420 1.6724
C 0.4421 0.9695 1.4949
C -0.9535 0.8331 0.9404
C -1.3522 1.5393 -0.1895
C -2.6416 1.4199 -0.6961
C -3.5660 0.5763 -0.0824
N -4.8440 0.3982 -0.6275
C -3.1693 -0.1418 1.0480
C -1.8826 -0.0102 1.5496
H 0.9781 -2.9039 1.9945
H 2.2043 -2.2010 3.0535
H 2.6041 -3.6458 2.0762
H 3.0608 0.9178 0.0687
H 3.3574 -0.6397 -0.7164
H 1.5664 -1.4813 -2.3052
H 0.1337 -0.4479 -2.5224
H 0.3730 -1.2945 -0.9970
H 2.7093 2.0103 -1.9597
H 1.4674 1.4358 -3.0803
H 2.9764 0.5211 -2.8888
H 1.0175 1.6288 0.8428
H 0.3957 1.4276 2.4850
H -0.6388 2.1796 -0.6911
H -2.9303 1.9757 -1.5795
H -5.1723 1.1885 -1.1576
H -5.5350 0.1071 0.0440
H -3.8736 -0.8077 1.5309
H -1.5874 -0.5779 2.4221

Frequencies (harmonic, cm-1): 12, 43, 52, 61, 81, 111, 149, 189, 201, 227, 256, 258, 269, 284, 300, 330, 355, 368, 388, 405, 415, 446, 478, 498, 559, 604, 651, 651, 706, 734, 792, 826, 832, 857, 873, 877, 946, 972, 977, 1009, 1035, 1062, 1073, 1080, 1095, 1108, 1123, 1142, 1178, 1186, 1195, 1215, 1227, 1235, 1249, 1272, 1299, 1312, 1331, 1334, 1352, 1382, 1413, 1444, 1470, 1471, 1479, 1488, 1490, 1494, 1500, 1503, 1507, 1509, 1517, 1558, 1635, 1656, 1674, 1736, 2940, 2947, 2968, 3030, 3053, 3060, 3070, 3075, 3082, 3119, 3127, 3130, 3165, 3166, 3166, 3188, 3190, 3563, 3664
Zero-point energy: 794.2 kJ/mol
Entropy at 298.15 K (vibrations below 60 cm^-1 counted as 60): 544.4 J/(mol K)
Rotational constants (GHz): 0.784, 0.332, 0.271

**CO/C(CN(C)C)=N/Cc1cccs1, C10H16N2OS**

30
CO/C(CN(C)C)=N/Cc1cccs1
C -0.4791 -0.2168 3.5920
O -1.2585 0.3014 2.5168
C -0.5567 0.7297 1.4460
C -1.4933 1.2688 0.3882
N -1.2836 0.6367 -0.9009
C -2.1193 1.2651 -1.9052
C -1.5399 -0.7914 -0.8409
N 0.7066 0.6503 1.4325
C 1.4361 1.1172 0.2634
C 1.9133 -0.0544 -0.5477
C 2.3552 -1.2676 -0.0977
C 2.7542 -2.1369 -1.1511
C 2.6086 -1.5651 -2.3827
S 1.9719 0.0204 -2.2618
H -1.1924 -0.4786 4.3661
H 0.2252 0.5310 3.9492
H 0.0788 -1.0930 3.2687
H -1.3134 2.3409 0.2772
H -2.5218 1.1417 0.7555
H -1.9217 0.8107 -2.8745
H -3.1929 1.1595 -1.6840
H -1.8850 2.3272 -1.9679
H -2.5813 -1.0163 -0.5633
H -1.3346 -1.2300 -1.8158
H -0.8745 -1.2579 -0.1160
H 0.8522 1.7802 -0.3773
H 2.3008 1.6746 0.6277
H 2.3830 -1.5203 0.9509
H 3.1311 -3.1368 -1.0010
H 2.8309 -1.9902 -3.3464

Frequencies (harmonic, cm-1): 15, 36, 56, 65, 85, 129, 188, 197, 212, 228, 252, 267, 292, 328, 354, 370, 389, 444, 475, 486, 569, 597, 604, 701, 707, 757, 772, 840, 868, 871, 878, 914, 978, 1005, 1054, 1063, 1074, 1081, 1093, 1108, 1123, 1164, 1179, 1185, 1215, 1227, 1246, 1268, 1289, 1314, 1336, 1373, 1402, 1414, 1444, 1470, 1478, 1480, 1490, 1490, 1493, 1498, 1502, 1507, 1508, 1517, 1576, 1733, 2941, 2946, 2966, 3034, 3054, 3057, 3072, 3074, 3082, 3122, 3127, 3132, 3167, 3212, 3227, 3254
Zero-point energy: 662.7 kJ/mol
Entropy at 298.15 K (vibrations below 60 cm^-1 counted as 60): 514.0 J/(mol K)
Rotational constants (GHz): 0.855, 0.459, 0.354

**CO/C(CN(C)C)=N\Cc1cccs1, C10H16N2OS**

30
CO/C(CN(C)C)=N\Cc1cccs1
C 1.1463 -2.4625 0.2225
O -0.0696 -1.7190 0.1411
C -0.2893 -0.7239 1.0363
C 0.8645 -0.1970 1.8442
N 1.8535 0.4482 0.9892
C 3.0094 0.8283 1.7813
C 1.2900 1.6171 0.3274
N -1.4306 -0.1814 1.1557
C -2.4946 -0.6572 0.2725
C -2.4247 0.0525 -1.0460
C -1.9544 -0.4284 -2.2365
C -1.9738 0.5423 -3.2760
C -2.4533 1.7481 -2.8506
S -2.8797 1.7054 -1.1929
H 1.1324 -3.1354 -0.6286
H 2.0063 -1.8004 0.1642
H 1.1752 -3.0498 1.1405
H 1.3586 -1.0094 2.3807
H 0.4395 0.4921 2.5845
H 3.7511 1.2970 1.1372
H 3.4553 -0.0567 2.2343
H 2.7511 1.5365 2.5833
H 0.9489 2.3741 1.0489
H 0.4408 1.3314 -0.2900
H 2.0509 2.0612 -0.3118
H -2.4298 -1.7303 0.0852
H -3.4433 -0.4482 0.7637
H -1.5998 -1.4415 -2.3509
H -1.6507 0.3547 -4.2883
H -2.5803 2.6523 -3.4209

Frequencies (harmonic, cm-1): 20, 33, 38, 62, 91, 130, 144, 188, 206, 238, 254, 264, 303, 345, 352, 373, 400, 446, 470, 521, 571, 601, 666, 690, 706, 734, 765, 824, 844, 871, 874, 912, 973, 997, 1052, 1061, 1071, 1075, 1095, 1115, 1124, 1166, 1184, 1189, 1206, 1215, 1240, 1287, 1299, 1304, 1315, 1355, 1396, 1405, 1446, 1472, 1478, 1479, 1491, 1492, 1503, 1505, 1506, 1511, 1518, 1530, 1578, 1726, 2948, 2958, 2994, 3039, 3047, 3070, 3073, 3086, 3101, 3121, 3126, 3133, 3161, 3211, 3224, 3254
Zero-point energy: 663.0 kJ/mol
Entropy at 298.15 K (vibrations below 60 cm^-1 counted as 60): 515.4 J/(mol K)
Rotational constants (GHz): 0.990, 0.375, 0.341

**CO/C(CN(C)C)=N/Cc1ccncc1, C11H17N3O**

32
CO/C(CN(C)C)=N/Cc1ccncc1
C -0.2599 2.6031 -2.6407
O 0.1127 1.2275 -2.6843
C -0.4252 0.4491 -1.7225
C 0.0474 -0.9785 -1.8767
N 0.7253 -1.4568 -0.6842
C 1.9082 -0.6636 -0.3953
C 1.0755 -2.8554 -0.8450
N -1.2019 0.9438 -0.8534
C -1.7560 0.0792 0.1772
C -1.0935 0.3529 1.5031
C -0.9449 1.6534 1.9783
C -0.3381 1.8568 3.2102
N 0.1233 0.8716 3.9876
C -0.0238 -0.3707 3.5230
C -0.6140 -0.6776 2.3019
H 0.2522 3.0667 -3.4769
H -1.3379 2.7104 -2.7378
H 0.0515 3.0514 -1.6997
H 0.6902 -1.0239 -2.7671
H -0.8173 -1.6202 -2.0592
H 1.6283 0.3771 -0.2390
H 2.6493 -0.7103 -1.2077
H 2.3688 -1.0299 0.5204
H 0.1741 -3.4450 -1.0090
H 1.7574 -3.0224 -1.6929
H 1.5630 -3.2127 0.0605
H -2.8173 0.3218 0.2616
H -1.6662 -0.9841 -0.0484
H -1.2886 2.4926 1.3904
H -0.2151 2.8607 3.5964
H 0.3551 -1.1622 4.1577
H -0.6825 -1.7048 1.9717

Frequencies (harmonic, cm-1): 10, 43, 56, 64, 81, 122, 186, 202, 210, 229, 257, 269, 293, 347, 355, 370, 385, 390, 443, 471, 499, 602, 609, 677, 714, 753, 805, 846, 877, 879, 887, 975, 980, 1002, 1008, 1013, 1061, 1072, 1080, 1090, 1101, 1114, 1123, 1178, 1186, 1214, 1227, 1232, 1241, 1247, 1268, 1282, 1311, 1336, 1352, 1389, 1414, 1445, 1445, 1470, 1480, 1490, 1491, 1494, 1498, 1503, 1508, 1509, 1518, 1531, 1611, 1648, 1734, 2945, 2951, 2971, 3034, 3055, 3063, 3072, 3081, 3082, 3121, 3126, 3132, 3166, 3168, 3170, 3196, 3202
Zero-point energy: 719.8 kJ/mol
Entropy at 298.15 K (vibrations below 60 cm^-1 counted as 60): 517.2 J/(mol K)
Rotational constants (GHz): 0.823, 0.443, 0.338

**CO/C(CN(C)C)=N\Cc1ccncc1, C11H17N3O**

32
CO/C(CN(C)C)=N\Cc1ccncc1
C 3.0773 1.0006 -0.7736
O 1.7682 1.0840 -0.2087
C 0.8344 0.1698 -0.5671
C 1.2530 -1.0570 -1.3295
N 2.1045 -1.9257 -0.5267
C 2.6527 -2.9824 -1.3585
C 1.3619 -2.4968 0.5866
N -0.3790 0.3206 -0.2298
C -0.7056 1.5172 0.5240
C -2.1783 1.6116 0.8209
C -3.1240 0.8163 0.1869
C -4.4682 0.9880 0.5013
N -4.9248 1.8769 1.3855
C -4.0063 2.6362 1.9911
C -2.6440 2.5424 1.7466
H 3.5130 0.0215 -0.5927
H 3.6571 1.7701 -0.2752
H 3.0462 1.2135 -1.8420
H 0.3316 -1.5577 -1.6515
H 1.8103 -0.7690 -2.2229
H 3.3001 -3.6176 -0.7569
H 3.2454 -2.5490 -2.1633
H 1.8684 -3.6122 -1.8047
H 0.9554 -1.7052 1.2114
H 0.5264 -3.1255 0.2454
H 2.0344 -3.1058 1.1878
H -0.3954 2.4110 -0.0265
H -0.1469 1.5397 1.4643
H -2.8117 0.0712 -0.5288
H -5.2187 0.3758 0.0168
H -4.3821 3.3515 2.7117
H -1.9551 3.1863 2.2782

Frequencies (harmonic, cm-1): 18, 20, 50, 67, 96, 125, 142, 191, 202, 209, 245, 260, 277, 286, 335, 383, 386, 403, 443, 480, 516, 562, 634, 678, 732, 740, 809, 836, 853, 877, 895, 971, 991, 999, 1006, 1009, 1057, 1071, 1084, 1089, 1106, 1120, 1127, 1173, 1184, 1205, 1216, 1221, 1242, 1256, 1272, 1296, 1306, 1319, 1345, 1392, 1406, 1445, 1446, 1463, 1472, 1479, 1490, 1492, 1504, 1505, 1512, 1518, 1529, 1532, 1610, 1651, 1733, 2950, 2958, 2993, 3009, 3042, 3044, 3073, 3075, 3089, 3123, 3129, 3138, 3165, 3165, 3169, 3184, 3219
Zero-point energy: 718.5 kJ/mol
Entropy at 298.15 K (vibrations below 60 cm^-1 counted as 60): 523.0 J/(mol K)
Rotational constants (GHz): 1.354, 0.248, 0.224

**CO/C(CN)=N\CC(C)(C)C, C8H18N2O**

29
CO/C(CN)=N\CC(C)(C)C
C -2.2134 -1.3908 2.7083
O -1.6228 -0.8341 1.5401
C -0.2717 -0.6585 1.4939
C 0.5507 -1.0664 2.6983
N 1.9757 -0.8450 2.5701
N 0.2778 -0.1666 0.4682
C -0.5810 0.2002 -0.6483
C 0.2234 0.7833 -1.8099
C 0.9568 2.0399 -1.3524
C -0.7530 1.1368 -2.9278
C 1.2286 -0.2477 -2.3133
H -1.8501 -2.3995 2.8996
H -3.2787 -1.4287 2.5077
H -2.0375 -0.7663 3.5829
H 0.1893 -0.5255 3.5747
H 0.3769 -2.1241 2.9043
H 2.1296 0.1335 2.3610
H 2.3012 -1.3283 1.7420
H -1.1362 -0.6776 -0.9966
H -1.3280 0.9317 -0.3214
H 1.5257 2.4730 -2.1766
H 1.6450 1.8078 -0.5409
H 0.2507 2.7931 -0.9970
H -1.4844 1.8731 -2.5900
H -1.2945 0.2526 -3.2685
H -0.2224 1.5571 -3.7829
H 1.8010 0.1536 -3.1509
H 0.7192 -1.1514 -2.6539
H 1.9220 -0.5251 -1.5206

Frequencies (harmonic, cm-1): 21, 43, 69, 96, 99, 179, 203, 203, 215, 223, 259, 272, 272, 311, 337, 353, 407, 414, 485, 540, 582, 611, 770, 836, 919, 922, 941, 953, 954, 961, 965, 1048, 1070, 1088, 1122, 1152, 1177, 1188, 1190, 1219, 1255, 1261, 1305, 1327, 1383, 1397, 1397, 1403, 1408, 1426, 1471, 1479, 1483, 1487, 1493, 1495, 1509, 1511, 1515, 1516, 1527, 1682, 1744, 2995, 3020, 3022, 3027, 3037, 3038, 3048, 3082, 3092, 3095, 3097, 3102, 3116, 3118, 3119, 3158, 3503, 3572
Zero-point energy: 684.2 kJ/mol
Entropy at 298.15 K (vibrations below 60 cm^-1 counted as 60): 490.7 J/(mol K)
Rotational constants (GHz): 1.674, 0.586, 0.485